Computed positions (Å), relaxed molecules. Atoms in no particular order

Positions:
O1 -0.694 -1.337 3.836
H2 -1.246 1.388 -1.441
O3 0.715 1.513 0.648
H4 0.111 -2.219 1.537
H5 0.752 1.303 -3.877
H6 -1.009 -0.847 4.600
H7 0.395 1.934 -1.754
C8 0.371 -1.163 1.561
H9 1.462 -1.105 1.635
C10 0.210 0.661 -0.087
H11 0.061 1.312 2.287
B12 -0.263 -0.490 2.857
O13 -0.354 0.845 3.035
C14 -0.204 1.064 -1.496
O15 -0.548 -1.147 -2.378
C16 -0.136 -0.012 -2.558
N17 0.387 0.381 -3.741
H18 0.431 -0.287 -4.489
H19 -0.394 -1.201 -0.452
N20 -0.047 -0.593 0.279

SMILES: NC(=O)CC(=O)NCB(O)O

---

Positions:
C1 -0.928 0.646 -0.984
H2 0.328 -0.952 -1.667
C3 -0.776 -0.003 -3.291
H4 2.347 0.147 2.450
H5 -0.674 -0.207 2.858
O6 -0.719 0.671 0.334
O7 -0.360 -0.678 -4.210
H8 1.429 0.153 4.053
C9 0.265 -0.135 2.323
H10 1.178 -0.156 0.389
C11 0.197 -0.303 0.846
H12 -1.505 0.808 -3.476
H13 -0.171 -1.297 0.577
H14 -1.635 1.411 -1.279
C15 -0.382 -0.174 -1.899
C16 1.406 0.068 2.977

SMILES: C=CCO/C=C/C=O

---

Positions:
C1 -0.514 0.734 -0.385
O2 -1.817 -1.374 -1.694
H3 1.549 -0.124 1.448
H4 0.657 4.104 1.422
H5 -1.477 0.965 -0.804
H6 -0.383 1.379 2.368
H7 2.333 0.314 -0.092
C8 0.514 1.564 0.376
H9 -0.133 3.705 3.044
C10 0.077 2.098 1.696
O11 0.200 -1.667 -0.719
C12 -0.764 -3.541 -1.753
H13 -0.717 -4.123 -0.835
C14 0.251 -0.363 -0.312
H15 0.982 2.350 -0.219
C16 -0.897 -2.089 -1.415
H17 -1.615 -3.850 -2.347
C18 1.385 0.256 0.441
H19 0.163 -3.709 -2.298
C20 0.207 3.369 2.077

SMILES: C=C[C@@H]1C=C(OC(C)=O)C1

---

Positions:
H1 3.218 0.065 1.146
H2 1.047 -2.421 2.363
C3 2.070 -0.243 -0.600
H4 -4.681 2.007 -0.065
C5 -1.724 1.945 -0.656
H6 2.164 -3.841 1.967
H7 -1.167 -1.703 0.439
C8 2.652 -1.998 1.068
C9 -2.434 0.025 0.579
C10 -0.611 1.249 -1.109
H11 -3.138 -0.461 1.243
C12 -3.870 2.095 0.659
H13 0.106 1.731 -1.762
H14 0.892 -0.779 -2.292
H15 1.501 -0.247 1.447
C16 -1.320 -0.677 0.127
H17 3.518 -2.399 0.551
C18 -0.399 -0.077 -0.725
H19 3.277 1.301 -2.839
O20 2.544 0.763 -2.536
C21 0.823 -0.821 -1.208
H22 -1.871 2.972 -0.964
C23 -2.654 1.344 0.193
N24 2.911 0.513 -1.196
H25 0.750 -1.866 -0.906
H26 -4.231 1.706 1.609
C27 1.915 -2.798 1.837
H28 -3.653 3.155 0.782
C29 2.364 -0.543 0.845

SMILES: C=CC/C(Cc1ccc(C)cc1)=N/O

---

Positions:
H1 0.542 -1.075 -1.426
H2 -0.609 0.304 -3.119
C3 -0.591 1.044 -1.207
H4 -0.177 1.937 -0.731
H5 -0.820 -0.149 2.429
C6 0.968 -1.695 1.195
H7 1.282 -2.314 0.362
H8 0.295 -2.273 1.834
N9 0.306 -0.506 0.696
H10 -1.650 1.012 -0.905
H11 0.711 0.727 2.347
C12 -0.138 0.376 1.757
H13 -1.036 1.870 -3.045
H14 -0.654 1.238 1.344
B15 0.134 -0.250 -0.659
N16 -0.407 1.180 -2.658
H17 1.845 -1.427 1.789

SMILES: CN(C)BCN

---

Positions:
O1 -0.718 2.077 -0.876
C2 0.982 0.378 0.195
H3 -1.862 -2.034 -1.730
H4 1.474 2.660 1.857
S5 -0.238 1.717 0.480
H6 0.382 3.877 1.141
F7 -2.495 -3.049 -0.144
H8 -1.601 -0.686 0.359
C9 0.341 -0.740 -0.603
H10 1.641 3.125 0.125
H11 -0.514 -1.914 1.008
C12 0.953 2.972 0.955
C13 -0.833 -1.413 0.095
H14 0.013 -0.292 -1.544
C15 -1.472 -2.440 -0.797
F16 -0.571 -3.411 -1.115
Cl17 1.590 -0.164 1.776
H18 1.819 0.811 -0.349
H19 1.110 -1.476 -0.834

SMILES: C[S@@](=O)[C@@H](Cl)CCC(F)F